**Calculated conformers (gas phase, atoms numbered as in the SMILES, hydrogens last, machine-learned potential, ±0.1 kcal/mol)**

N[C@@H](CC[C@@H]1CCCN[C@H](B(O)O)[C@@H]1F)c1nnncc1B(O)O

conformer: shape | energy above the lowest (kcal/mol)
1: H25-N1-C2-C3 -69°; N1-C2-C3-C4 -54°; C2-C3-C4-C5 -57°; C3-C4-C5-C6 -65°; N9-C10-B11-O12 11°; hydrogen bond O12-H···N9 2.11 Å | 0.00
2: H25-N1-C2-C3 -78°; N1-C2-C3-C4 -69°; C2-C3-C4-C5 175°; C3-C4-C5-C6 -77°; N9-C10-B11-O12 -170°; hydrogen bond O13-H···N9 2.10 Å | 0.43
3: H25-N1-C2-C3 -69°; N1-C2-C3-C4 -64°; C2-C3-C4-C5 178°; C3-C4-C5-C6 -175°; N9-C10-B11-O12 17°; hydrogen bond O12-H···N9 2.13 Å | 1.83
4: H25-N1-C2-C3 -71°; N1-C2-C3-C4 169°; C2-C3-C4-C5 50°; C3-C4-C5-C6 177°; N9-C10-B11-O12 146°; hydrogen bond O24-H···O12 1.94 Å | 7.44
5: H25-N1-C2-C3 72°; N1-C2-C3-C4 -57°; C2-C3-C4-C5 162°; C3-C4-C5-C6 46°; N9-C10-B11-O12 10°; hydrogen bond N1-H···O23 2.16 Å; hydrogen bond N9-H···O12 2.22 Å | 11.34

N[C@@H](CC[C@@H]1CCNC1)[C@@H]1CCc2ccncc2C1

1: H20-N1-C2-C3 -62°; N1-C2-C3-C4 70°; C2-C3-C4-C5 -174°; C3-C4-C5-C6 -66°; N1-C2-C10-C11 -179° | 0.00
2: H20-N1-C2-C3 -62°; N1-C2-C3-C4 -178°; C2-C3-C4-C5 58°; C3-C4-C5-C6 177°; N1-C2-C10-C11 58° | 0.19
3: H20-N1-C2-C3 -70°; N1-C2-C3-C4 -53°; C2-C3-C4-C5 -57°; C3-C4-C5-C6 -62°; N1-C2-C10-C11 -176° | 0.31
4: H20-N1-C2-C3 56°; N1-C2-C3-C4 68°; C2-C3-C4-C5 180°; C3-C4-C5-C6 -180°; N1-C2-C10-C11 -177° | 0.37
5: H20-N1-C2-C3 -68°; N1-C2-C3-C4 -67°; C2-C3-C4-C5 175°; C3-C4-C5-C6 180°; N1-C2-C10-C11 166° | 0.44

N[C@@H](CC[C@@H]1CCNC1)[C@H]1CCc2ccncc2C1

1: H20-N1-C2-C3 -53°; N1-C2-C3-C4 -55°; C2-C3-C4-C5 -58°; C3-C4-C5-C6 -61°; N1-C2-C10-C11 63° | 0.00
2: H20-N1-C2-C3 60°; N1-C2-C3-C4 -67°; C2-C3-C4-C5 -175°; C3-C4-C5-C6 -64°; N1-C2-C10-C11 172° | 0.13
3: H20-N1-C2-C3 172°; N1-C2-C3-C4 -67°; C2-C3-C4-C5 176°; C3-C4-C5-C6 -70°; N1-C2-C10-C11 -56° | 0.15
4: H20-N1-C2-C3 169°; N1-C2-C3-C4 67°; C2-C3-C4-C5 -179°; C3-C4-C5-C6 -65°; N1-C2-C10-C11 63° | 0.34
5: H20-N1-C2-C3 -58°; N1-C2-C3-C4 66°; C2-C3-C4-C5 177°; C3-C4-C5-C6 -73°; N1-C2-C10-C11 63° | 0.48

N[C@@H](CC[C@H]1CCNC1)[C@@H]1CCc2ccncc2C1

1: H20-N1-C2-C3 58°; N1-C2-C3-C4 -67°; C2-C3-C4-C5 -173°; C3-C4-C5-C6 -179°; N1-C2-C10-C11 -69° | 0.00
2: H20-N1-C2-C3 176°; N1-C2-C3-C4 -63°; C2-C3-C4-C5 -57°; C3-C4-C5-C6 -175°; N1-C2-C10-C11 -68° | 0.25
3: H20-N1-C2-C3 -56°; N1-C2-C3-C4 -55°; C2-C3-C4-C5 -173°; C3-C4-C5-C6 -180°; N1-C2-C10-C11 178° | 0.72
4: H20-N1-C2-C3 179°; N1-C2-C3-C4 -177°; C2-C3-C4-C5 57°; C3-C4-C5-C6 59°; N1-C2-C10-C11 58° | 0.75
5: H20-N1-C2-C3 -67°; N1-C2-C3-C4 -68°; C2-C3-C4-C5 176°; C3-C4-C5-C6 64°; N1-C2-C10-C11 -73° | 0.85

N[C@@](CCO)(CC(=O)c1ncc(C(=O)O)[nH]1)c1cc(O)sn1

1: H23-N1-C2-C3 -62°; N1-C2-C3-C4 -61°; C2-C3-C4-O5 63°; C3-C4-O5-H29 -40°; N1-C2-C6-C7 89°; hydrogen bond N1-H···N10 2.07 Å; hydrogen bond O5-H···N1 1.94 Å | 0.00
2: H23-N1-C2-C3 174°; N1-C2-C3-C4 -65°; C2-C3-C4-O5 63°; C3-C4-O5-H29 -35°; N1-C2-C6-C7 -64°; hydrogen bond N1-H···O8 2.27 Å; hydrogen bond O5-H···N1 1.96 Å | 0.78
3: H23-N1-C2-C3 61°; N1-C2-C3-C4 73°; C2-C3-C4-O5 -55°; C3-C4-O5-H29 -179°; N1-C2-C6-C7 174°; hydrogen bond N1-H···O5 2.14 Å | 1.86
4: H23-N1-C2-C3 171°; N1-C2-C3-C4 58°; C2-C3-C4-O5 70°; C3-C4-O5-H29 30°; N1-C2-C6-C7 179°; hydrogen bond O5-H···O8 2.06 Å | 2.11
5: H23-N1-C2-C3 -173°; N1-C2-C3-C4 -61°; C2-C3-C4-O5 -73°; C3-C4-O5-H29 -52°; N1-C2-C6-C7 66°; hydrogen bond N1-H···O8 2.23 Å | 3.79

N[C@@H](CCO)[C@@H]1CC[C@H]1O

1: H11-N1-C2-C3 92°; N1-C2-C3-C4 -47°; C2-C3-C4-O5 77°; C3-C4-O5-H18 -39°; N1-C2-C6-C7 171°; hydrogen bond O5-H···N1 2.03 Å | 0.00
2: H11-N1-C2-C3 169°; N1-C2-C3-C4 -171°; C2-C3-C4-O5 -64°; C3-C4-O5-H18 -36°; N1-C2-C6-C7 43°; hydrogen bond O5-H···O10 1.98 Å | 0.33
3: H11-N1-C2-C3 -166°; N1-C2-C3-C4 -56°; C2-C3-C4-O5 -56°; C3-C4-O5-H18 -178°; N1-C2-C6-C7 174° | 0.67
4: H11-N1-C2-C3 67°; N1-C2-C3-C4 71°; C2-C3-C4-O5 -61°; C3-C4-O5-H18 -71°; N1-C2-C6-C7 168°; hydrogen bond N1-H···O5 2.28 Å | 1.10
5: H11-N1-C2-C3 68°; N1-C2-C3-C4 30°; C2-C3-C4-O5 50°; C3-C4-O5-H18 45°; N1-C2-C6-C7 56°; hydrogen bond O5-H···O10 1.95 Å | 1.17